# Conformers, calculated (isolated molecules, atoms numbered as in the SMILES, hydrogens last, ±0.1 kcal/mol)

## C=C[C@@H](OC(=O)CCCO)[N+](=O)[O-]

{"conformer": "1", "shape": "C1-C2-C3-O4 1°; C2-C3-O4-C5 -167°; C3-O4-C5-O6 3°; O4-C5-C7-C8 129°; C5-C7-C8-C9 -54°; hydrogen bond O10-H···O12 2.20 Å", "energy_above_the_lowest_kcal_per_mol": 0.00}
{"conformer": "2", "shape": "C1-C2-C3-O4 5°; C2-C3-O4-C5 -167°; C3-O4-C5-O6 4°; O4-C5-C7-C8 -157°; C5-C7-C8-C9 77°", "energy_above_the_lowest_kcal_per_mol": 0.20}
{"conformer": "3", "shape": "C1-C2-C3-O4 4°; C2-C3-O4-C5 -141°; C3-O4-C5-O6 2°; O4-C5-C7-C8 48°; C5-C7-C8-C9 69°; hydrogen bond O10-H···O13 2.02 Å", "energy_above_the_lowest_kcal_per_mol": 0.66}
{"conformer": "4", "shape": "C1-C2-C3-O4 5°; C2-C3-O4-C5 -167°; C3-O4-C5-O6 6°; O4-C5-C7-C8 82°; C5-C7-C8-C9 -177°", "energy_above_the_lowest_kcal_per_mol": 1.57}
{"conformer": "5", "shape": "C1-C2-C3-O4 134°; C2-C3-O4-C5 -171°; C3-O4-C5-O6 3°; O4-C5-C7-C8 176°; C5-C7-C8-C9 175°", "energy_above_the_lowest_kcal_per_mol": 1.74}

## C=C[C@@H](OC(=O)CCCl)C1CC1

{"conformer": "1", "shape": "C1-C2-C3-O4 2°; C2-C3-O4-C5 -142°; C3-O4-C5-O6 2°; O4-C5-C7-C8 140°; C5-C7-C8-Cl9 -68°", "energy_above_the_lowest_kcal_per_mol": 0.00}
{"conformer": "2", "shape": "C1-C2-C3-O4 123°; C2-C3-O4-C5 -141°; C3-O4-C5-O6 2°; O4-C5-C7-C8 144°; C5-C7-C8-Cl9 -68°", "energy_above_the_lowest_kcal_per_mol": 0.09}
{"conformer": "3", "shape": "C1-C2-C3-O4 6°; C2-C3-O4-C5 -129°; C3-O4-C5-O6 0°; O4-C5-C7-C8 -127°; C5-C7-C8-Cl9 67°", "energy_above_the_lowest_kcal_per_mol": 0.30}
{"conformer": "4", "shape": "C1-C2-C3-O4 125°; C2-C3-O4-C5 -138°; C3-O4-C5-O6 -2°; O4-C5-C7-C8 142°; C5-C7-C8-Cl9 -70°", "energy_above_the_lowest_kcal_per_mol": 0.86}
{"conformer": "5", "shape": "C1-C2-C3-O4 123°; C2-C3-O4-C5 -141°; C3-O4-C5-O6 0°; O4-C5-C7-C8 44°; C5-C7-C8-Cl9 178°", "energy_above_the_lowest_kcal_per_mol": 1.19}

## C=C[C@@H](OC(=O)CCCl)N(C)C

{"conformer": "1", "shape": "C1-C2-C3-O4 9°; C2-C3-O4-C5 -134°; C3-O4-C5-O6 3°; O4-C5-C7-C8 41°; C5-C7-C8-Cl9 64°", "energy_above_the_lowest_kcal_per_mol": 0.00}
{"conformer": "2", "shape": "C1-C2-C3-O4 8°; C2-C3-O4-C5 -135°; C3-O4-C5-O6 2°; O4-C5-C7-C8 114°; C5-C7-C8-Cl9 177°", "energy_above_the_lowest_kcal_per_mol": 1.23}
{"conformer": "3", "shape": "C1-C2-C3-O4 110°; C2-C3-O4-C5 -91°; C3-O4-C5-O6 0°; O4-C5-C7-C8 144°; C5-C7-C8-Cl9 -69°", "energy_above_the_lowest_kcal_per_mol": 1.39}
{"conformer": "4", "shape": "C1-C2-C3-O4 112°; C2-C3-O4-C5 -90°; C3-O4-C5-O6 -2°; O4-C5-C7-C8 178°; C5-C7-C8-Cl9 179°", "energy_above_the_lowest_kcal_per_mol": 1.45}
{"conformer": "5", "shape": "C1-C2-C3-O4 111°; C2-C3-O4-C5 -91°; C3-O4-C5-O6 1°; O4-C5-C7-C8 40°; C5-C7-C8-Cl9 62°", "energy_above_the_lowest_kcal_per_mol": 1.54}

## C=C[C@@H](OC(=O)CCCl)c1ccc(F)cc1

{"conformer": "1", "shape": "C1-C2-C3-O4 -1°; C2-C3-O4-C5 -156°; C3-O4-C5-O6 4°; O4-C5-C7-C8 -179°; C5-C7-C8-Cl9 -179°", "energy_above_the_lowest_kcal_per_mol": 0.00}
{"conformer": "2", "shape": "C1-C2-C3-O4 2°; C2-C3-O4-C5 -149°; C3-O4-C5-O6 1°; O4-C5-C7-C8 -140°; C5-C7-C8-Cl9 69°", "energy_above_the_lowest_kcal_per_mol": 0.11}
{"conformer": "3", "shape": "C1-C2-C3-O4 -134°; C2-C3-O4-C5 -156°; C3-O4-C5-O6 3°; O4-C5-C7-C8 -176°; C5-C7-C8-Cl9 179°", "energy_above_the_lowest_kcal_per_mol": 0.32}
{"conformer": "4", "shape": "C1-C2-C3-O4 0°; C2-C3-O4-C5 -158°; C3-O4-C5-O6 7°; O4-C5-C7-C8 44°; C5-C7-C8-Cl9 60°", "energy_above_the_lowest_kcal_per_mol": 0.43}
{"conformer": "5", "shape": "C1-C2-C3-O4 123°; C2-C3-O4-C5 -162°; C3-O4-C5-O6 4°; O4-C5-C7-C8 135°; C5-C7-C8-Cl9 -67°", "energy_above_the_lowest_kcal_per_mol": 0.64}

## C=C[C@@H](OC(=O)CCCl)c1ccccc1

{"conformer": "1", "shape": "C1-C2-C3-O4 0°; C2-C3-O4-C5 -155°; C3-O4-C5-O6 3°; O4-C5-C7-C8 -180°; C5-C7-C8-Cl9 -180°", "energy_above_the_lowest_kcal_per_mol": 0.00}
{"conformer": "2", "shape": "C1-C2-C3-O4 1°; C2-C3-O4-C5 -152°; C3-O4-C5-O6 2°; O4-C5-C7-C8 -144°; C5-C7-C8-Cl9 69°", "energy_above_the_lowest_kcal_per_mol": 0.12}
{"conformer": "3", "shape": "C1-C2-C3-O4 -132°; C2-C3-O4-C5 -154°; C3-O4-C5-O6 5°; O4-C5-C7-C8 -173°; C5-C7-C8-Cl9 -179°", "energy_above_the_lowest_kcal_per_mol": 0.24}
{"conformer": "4", "shape": "C1-C2-C3-O4 -133°; C2-C3-O4-C5 -156°; C3-O4-C5-O6 2°; O4-C5-C7-C8 177°; C5-C7-C8-Cl9 178°", "energy_above_the_lowest_kcal_per_mol": 0.25}
{"conformer": "5", "shape": "C1-C2-C3-O4 -1°; C2-C3-O4-C5 -158°; C3-O4-C5-O6 3°; O4-C5-C7-C8 137°; C5-C7-C8-Cl9 -68°", "energy_above_the_lowest_kcal_per_mol": 0.33}